**Heats of reaction, calculated (gas phase, 298.15 K, ±3 kJ/mol)**

reaction,ΔH (kJ/mol),ΔG (kJ/mol)
O=CC(OC(F)F)n1ncnc1Cn1cncn1 + CO (methanol) -> COC(O)C(OC(F)F)n1ncnc1Cn1cncn1,-65.1,-10.0
C=C(C)COB(O)O + O (water) -> CC(C)(O)COB(O)O,-63.6,-14.3
NC(=O)c1cc(N)n[nH]1 + O (water) -> N (ammonia) + Nc1cc(C(=O)O)[nH]n1,7.0,10.5